Bond strengths, calculated (isolated molecules, 298.15 K, from a machine-learned potential, ±0.5 kcal/mol):

C(=CC1CC1)CC1CC1:

bond	radicals formed	bond dissociation enthalpy (kcal/mol)
C-C	[CH2]C=CC1CC1 + [CH]1CC1	81.7
C-H	[CH](C=CC1CC1)C1CC1 + [H]	82.7
C-H	C(=C[C]1CC1)CC1CC1 + [H]	94.8
C-C	[CH]=CC1CC1 + [CH2]C1CC1	97.3
C-H	C(=CC1CC1)C[C]1CC1 + [H]	106.5
C-H	[C](=CCC1CC1)C1CC1 + [H]	106.9
C-H	[CH]1CC1C=CCC1CC1 + [H]	108.5
C-H	[C](=CC1CC1)CC1CC1 + [H]	108.7
C-H	[CH]1CC1CC=CC1CC1 + [H]	108.7
C-C	[CH]=CCC1CC1 + [CH]1CC1	110.0

C(=CC1CC1)CC1CCC1:

bond	radicals formed	bond dissociation enthalpy (kcal/mol)
C-C	[CH2]C=CC1CC1 + [CH]1CCC1	74.0
C-H	[CH](C=CC1CC1)C1CCC1 + [H]	84.6
C-H	C(=C[C]1CC1)CC1CCC1 + [H]	95.0
C-H	C(=CC1CC1)C[C]1CCC1 + [H]	97.9
C-C	[CH]=CC1CC1 + [CH2]C1CCC1	99.6
C-H	[CH]1CC(CC=CC2CC2)C1 + [H]	99.8
C-H	[CH]1CCC1CC=CC1CC1 + [H]	100.2
C-H	[C](=CCC1CCC1)C1CC1 + [H]	107.0
C-H	[C](=CC1CC1)CC1CCC1 + [H]	108.4
C-H	[CH]1CC1C=CCC1CCC1 + [H]	108.4
C-C	[CH]=CCC1CCC1 + [CH]1CC1	110.2

C(=CC1CCC1)CCc1ccccc1:

bond	radicals formed	bond dissociation enthalpy (kcal/mol)
C-C	[CH2]C=CC1CCC1 + [CH2]c1ccccc1	62.9
C-H	C(=C[C]1CCC1)CCc1ccccc1 + [H]	85.3
C-H	[CH](C=CC1CCC1)Cc1ccccc1 + [H]	85.7
C-H	[CH](CC=CC1CCC1)c1ccccc1 + [H]	88.4
C-H	[CH]1CC(C=CCCc2ccccc2)C1 + [H]	100.3
C-H	[CH]1CCC1C=CCCc1ccccc1 + [H]	100.7
C-C	[CH]=CC1CCC1 + [CH2]Cc1ccccc1	102.0
C-C	[CH]=CCCc1ccccc1 + [CH]1CCC1	102.8
C-C	[CH2]CC=CC1CCC1 + [c]1ccccc1	103.5
C-H	[C](=CC1CCC1)CCc1ccccc1 + [H]	107.6
C-H	[C](=CCCc1ccccc1)C1CCC1 + [H]	107.9
C-H	[c]1ccccc1CCC=CC1CCC1 + [H]	112.3
C-H	[c]1cccc(CCC=CC2CCC2)c1 + [H]	112.4
C-H	[c]1ccc(CCC=CC2CCC2)cc1 + [H]	112.8

C(=CC1CO1)CC1CC1:

bond	radicals formed	bond dissociation enthalpy (kcal/mol)
C-H	[CH](C=CC1CO1)C1CC1 + [H]	82.8
C-C	[CH2]C=CC1CO1 + [CH]1CC1	83.3
C-H	C(=C[C]1CO1)CC1CC1 + [H]	94.0
C-C	[CH]=CC1CO1 + [CH2]C1CC1	99.5
C-H	[CH]1OC1C=CCC1CC1 + [H]	103.1
C-H	C(=CC1CO1)C[C]1CC1 + [H]	106.6
C-C	[CH]=CCC1CC1 + [CH]1CO1	108.3
C-H	[C](=CC1CO1)CC1CC1 + [H]	108.6
C-H	[CH]1CC1CC=CC1CO1 + [H]	108.9
C-H	[C](=CCC1CC1)C1CO1 + [H]	110.2

C(=COc1ccccc1)CC1CO1:

bond	radicals formed	bond dissociation enthalpy (kcal/mol)
C-O	[O]C=CCC1CO1 + [c]1ccccc1	76.7
C-O	[CH]=CCC1CO1 + [O]c1ccccc1	80.0
C-C	[CH2]C=COc1ccccc1 + [CH]1CO1	80.6
C-H	[CH](C=COc1ccccc1)C1CO1 + [H]	84.4
C-C	[CH]=COc1ccccc1 + [CH2]C1CO1	101.9
C-H	C(=COc1ccccc1)C[C]1CO1 + [H]	103.2
C-H	[CH]1OC1CC=COc1ccccc1 + [H]	103.8
C-H	[C](=CCC1CO1)Oc1ccccc1 + [H]	109.3
C-H	[C](=COc1ccccc1)CC1CO1 + [H]	112.0
C-H	[c]1cccc(OC=CCC2CO2)c1 + [H]	112.6
C-H	[c]1ccccc1OC=CCC1CO1 + [H]	113.2
C-H	[c]1ccc(OC=CCC2CO2)cc1 + [H]	113.6

C(=Cc1ccccc1)CC1CC1:

bond	radicals formed	bond dissociation enthalpy (kcal/mol)
C-H	[CH](C=Cc1ccccc1)C1CC1 + [H]	79.3
C-C	[CH2]C=Cc1ccccc1 + [CH]1CC1	79.5
C-C	[CH]=Cc1ccccc1 + [CH2]C1CC1	98.2
C-H	[C](=CCC1CC1)c1ccccc1 + [H]	104.1
C-H	C(=Cc1ccccc1)C[C]1CC1 + [H]	106.7
C-H	[C](=Cc1ccccc1)CC1CC1 + [H]	107.9
C-H	[CH]1CC1CC=Cc1ccccc1 + [H]	108.9
C-H	[c]1ccccc1C=CCC1CC1 + [H]	111.9
C-H	[c]1cccc(C=CCC2CC2)c1 + [H]	112.4
C-H	[c]1ccc(C=CCC2CC2)cc1 + [H]	112.9
C-C	[CH]=CCC1CC1 + [c]1ccccc1	116.6

C=C(C)C=CCCl:

bond	radicals formed	bond dissociation enthalpy (kcal/mol)
C-Cl	[CH2]C=CC(=C)C + [Cl]	65.3
C-H	C=C(C)C=C[CH]Cl + [H]	80.1
C-H	[CH2]C(=C)C=CCCl + [H]	91.0
C-C	C=[C]C=CCCl + [CH3]	92.0
C-C	[CH]=CC(=C)C + [CH2]Cl	99.8
C-H	C=C(C)[C]=CCCl + [H]	104.0
C-H	C=C(C)C=[C]CCl + [H]	108.8
C-H	[CH]=C(C)C=CCCl + [H]	112.7
C-C	C=[C]C + [CH]=CCCl	114.5

C=C(C)C=CCN(C)C:

bond	radicals formed	bond dissociation enthalpy (kcal/mol)
C-N	[CH2]C=CC(=C)C + C[N]C	60.8
C-H	C=C(C)C=C[CH]N(C)C + [H]	78.4
C-N	C=C(C)C=CC[N]C + [CH3]	79.5
C-H	[CH2]C(=C)C=CCN(C)C + [H]	90.8
C-H	[CH2]N(C)CC=CC(=C)C + [H]	92.6
C-C	C=[C]C=CCN(C)C + [CH3]	92.6
C-C	[CH]=CC(=C)C + [CH2]N(C)C	93.4
C-H	C=C(C)[C]=CCN(C)C + [H]	103.7
C-H	C=C(C)C=[C]CN(C)C + [H]	109.6
C-H	[CH]=C(C)C=CCN(C)C + [H]	112.9
C-C	C=[C]C + [CH]=CCN(C)C	114.1